Conformers of C#C[C@@H]1[C@@H](SC)CC[C@H]1S(C)(=O)=O, computed (isolated molecules, atoms numbered as in the SMILES, hydrogens last, from a machine-learned potential, ±0.1 kcal/mol):

conformer	shape	energy above the lowest (kcal/mol)
1	C3-C4-S5-C6 -80°; C8-C9-S10-C11 180°	0.00
2	C3-C4-S5-C6 71°; C8-C9-S10-C11 -178°	0.04
3	C3-C4-S5-C6 -177°; C8-C9-S10-C11 180°	0.49
4	C3-C4-S5-C6 67°; C8-C9-S10-C11 -178°	0.91
5	C3-C4-S5-C6 67°; C8-C9-S10-C11 -72°	1.73